Computed positions (Å), relaxed positions (Å), forces (eV/Å, ±0.009) and work on the way back, half of force times distance (eV), a distorted molecule. Atoms in the order of the SMILES, hydrogens last

## CN(C)C[C@H](N)N=O

19
positions, relaxed positions, forces, work
C -1.689 1.468 0.261 -1.653 1.403 0.333 1.826 -0.987 5.617 0.267
N -0.546 0.553 0.403 -0.556 0.450 0.405 -0.857 -1.337 -0.088 0.073
C 0.433 0.829 1.452 0.389 0.867 1.430 -4.373 6.259 -1.623 0.233
C -0.009 0.373 -0.858 0.084 0.303 -0.894 5.409 -1.113 -1.887 0.324
C 0.811 -1.127 -1.112 0.722 -1.068 -1.080 -4.534 2.440 1.264 0.294
N -0.212 -2.086 -0.797 -0.192 -2.113 -0.774 1.091 -1.472 1.053 0.043
N 2.011 -1.075 -0.393 2.056 -1.092 -0.354 2.421 -2.522 1.930 0.114
O 2.296 -2.136 0.242 2.251 -2.106 0.265 -0.854 2.436 -1.266 0.041
H -1.287 2.421 0.148 -1.316 2.409 0.040 0.045 2.045 -1.299 0.057
H -2.126 1.514 1.305 -2.132 1.475 1.306 0.048 -0.046 -1.058 0.000
H -2.392 1.040 -0.340 -2.391 1.061 -0.390 -1.642 -0.462 -2.060 0.046
H 1.123 0.142 1.524 1.199 0.149 1.523 3.485 -3.456 0.352 0.120
H -0.168 0.962 2.341 -0.124 0.925 2.388 0.315 -0.167 0.510 0.022
H 0.870 1.888 1.195 0.828 1.850 1.208 -0.110 -1.707 0.658 0.039
H 0.912 1.058 -1.107 0.840 1.080 -1.073 -1.689 -0.367 0.366 0.063
H -0.698 0.383 -1.673 -0.682 0.398 -1.663 -0.632 0.136 -0.214 -0.005
H 1.056 -1.105 -2.146 1.066 -1.130 -2.120 0.325 0.062 -0.969 -0.012
H 0.337 -2.956 -0.642 0.293 -2.989 -0.635 -1.002 0.325 -0.002 0.017
H -0.644 -1.857 0.136 -0.678 -1.875 0.083 0.728 -0.066 -1.287 0.022

Sum of the work: 1.759 eV. Energy above the relaxed shape: 1.815 eV